Effects of one substituent (computed, isolated molecules):

Length of the C-C bond:

substituent	molecule	length of the C-C bond (Å)
bromo	[SiH3]CCBr	1.511
methoxy	COCC[SiH3]	1.516
carboxy	O=C(O)CC[SiH3]	1.522
acetyl	CC(=O)CC[SiH3]	1.522
amino	NCC[SiH3]	1.524
carbamoyl	NC(=O)CC[SiH3]	1.525
isopropenyl	C=C(C)CC[SiH3]	1.526
chloromethyl	[SiH3]CCCCl	1.527
aminomethyl	NCCC[SiH3]	1.530
H	CC[SiH3]	1.531
cyclobutyl	[SiH3]CCC1CCC1	1.531
vinyl	C=CCC[SiH3]	1.536
phenyl	[SiH3]CCc1ccccc1	1.536

Length of the C=O bond:

substituent	molecule	length of the C=O bond (Å)
acetoxy	CC(=O)OCC(=O)N(C)CS(C)(=O)=O	1.217
nitro	CN(CS(C)(=O)=O)C(=O)C[N+](=O)[O-]	1.218
cyano	CN(CS(C)(=O)=O)C(=O)CC#N	1.219
acetamido	CC(=O)NCC(=O)N(C)CS(C)(=O)=O	1.219
ethynyl	C#CCC(=O)N(C)CS(C)(=O)=O	1.220
methoxycarbonyl	COC(=O)CC(=O)N(C)CS(C)(=O)=O	1.220
chloro	CN(CS(C)(=O)=O)C(=O)CCl	1.220
formyl	CN(CS(C)(=O)=O)C(=O)CC=O	1.220
trifluoromethyl	CN(CS(C)(=O)=O)C(=O)CC(F)(F)F	1.220
bromo	CN(CS(C)(=O)=O)C(=O)CBr	1.221
acetyl	CC(=O)CC(=O)N(C)CS(C)(=O)=O	1.221
methyl	CCC(=O)N(C)CS(C)(=O)=O	1.221
benzyl	CN(CS(C)(=O)=O)C(=O)CCc1ccccc1	1.222
ethyl	CCCC(=O)N(C)CS(C)(=O)=O	1.222
amino	CN(CS(C)(=O)=O)C(=O)CN	1.222
isopropyl	CC(C)CC(=O)N(C)CS(C)(=O)=O	1.222
mercapto	CN(CS(C)(=O)=O)C(=O)CS	1.222
fluoro	CN(CS(C)(=O)=O)C(=O)CF	1.222
phenyl	CN(CS(C)(=O)=O)C(=O)Cc1ccccc1	1.223
cyclopropyl	CN(CS(C)(=O)=O)C(=O)CC1CC1	1.223
vinyl	C=CCC(=O)N(C)CS(C)(=O)=O	1.223
carbamoyl	CN(CS(C)(=O)=O)C(=O)CC(N)=O	1.223
methoxy	COCC(=O)N(C)CS(C)(=O)=O	1.224
methylthio	CSCC(=O)N(C)CS(C)(=O)=O	1.224
dimethylamino	CN(C)CC(=O)N(C)CS(C)(=O)=O	1.224
methylsulfonyl	CN(CS(C)(=O)=O)C(=O)CS(C)(=O)=O	1.224
aminomethyl	CN(CS(C)(=O)=O)C(=O)CCN	1.225
tert-butyl	CN(CS(C)(=O)=O)C(=O)CC(C)(C)C	1.225
hydroxy	CN(CS(C)(=O)=O)C(=O)CO	1.225
hydroxymethyl	CN(CS(C)(=O)=O)C(=O)CCO	1.228
carboxy	CN(CS(C)(=O)=O)C(=O)CC(=O)O	1.234

Length of the N-S bond:

substituent	molecule	length of the N-S bond (Å)
methylsulfonyl	C=CCNS(=O)(=O)c1cccc(S(C)(=O)=O)c1	1.627
nitro	C=CCNS(=O)(=O)c1cccc([N+](=O)[O-])c1	1.628
cyano	C=CCNS(=O)(=O)c1cccc(C#N)c1	1.628
trifluoromethyl	C=CCNS(=O)(=O)c1cccc(C(F)(F)F)c1	1.629
carbamoyl	C=CCNS(=O)(=O)c1cccc(C(N)=O)c1	1.630
fluoro	C=CCNS(=O)(=O)c1cccc(F)c1	1.631
chloro	C=CCNS(=O)(=O)c1cccc(Cl)c1	1.631
carboxy	C=CCNS(=O)(=O)c1cccc(C(=O)O)c1	1.632
bromo	C=CCNS(=O)(=O)c1cccc(Br)c1	1.632
methoxycarbonyl	C=CCNS(=O)(=O)c1cccc(C(=O)OC)c1	1.632
acetoxy	C=CCNS(=O)(=O)c1cccc(OC(C)=O)c1	1.632
acetyl	C=CCNS(=O)(=O)c1cccc(C(C)=O)c1	1.632
ethynyl	C#Cc1cccc(S(=O)(=O)NCC=C)c1	1.632
mercapto	C=CCNS(=O)(=O)c1cccc(S)c1	1.633
hydroxy	C=CCNS(=O)(=O)c1cccc(O)c1	1.633
acetamido	C=CCNS(=O)(=O)c1cccc(NC(C)=O)c1	1.634
vinyl	C=CCNS(=O)(=O)c1cccc(C=C)c1	1.634
hydroxymethyl	C=CCNS(=O)(=O)c1cccc(CO)c1	1.634
H	C=CCNS(=O)(=O)c1ccccc1	1.635
methylthio	C=CCNS(=O)(=O)c1cccc(SC)c1	1.635
methoxy	C=CCNS(=O)(=O)c1cccc(OC)c1	1.635
methyl	C=CCNS(=O)(=O)c1cccc(C)c1	1.635
amino	C=CCNS(=O)(=O)c1cccc(N)c1	1.635
isopropyl	C=CCNS(=O)(=O)c1cccc(C(C)C)c1	1.636
ethyl	C=CCNS(=O)(=O)c1cccc(CC)c1	1.636
tert-butyl	C=CCNS(=O)(=O)c1cccc(C(C)(C)C)c1	1.636
aminomethyl	C=CCNS(=O)(=O)c1cccc(CN)c1	1.637
dimethylamino	C=CCNS(=O)(=O)c1cccc(N(C)C)c1	1.637
formyl	C=CCNS(=O)(=O)c1cccc(C=O)c1	1.639
cyclopropyl	C=CCNS(=O)(=O)c1cccc(C2CC2)c1	1.642